Distorted molecules: computed positions (Å) and forces (eV/Å, ±0.009); atoms in the order of the SMILES, hydrogens last

FCC(=S)S

Energy above the relaxed shape: 1.221 eV

8
positions, forces
F -1.682 -0.579 -0.257 -2.923 -0.563 -3.461
C -0.685 -0.551 0.553 -0.330 8.291 1.613
C 0.516 0.155 0.049 1.459 1.583 -1.929
S 1.875 0.544 0.874 -0.759 -0.607 0.118
S 0.360 0.754 -1.686 -4.143 -2.347 1.245
H -0.477 -1.396 0.900 1.939 -7.332 2.725
H -1.082 0.080 1.412 0.982 -0.605 -0.391
H 1.484 1.234 -1.713 3.775 1.578 0.079

C#CCO[SiH2]c1ccccc1

Energy above the relaxed shape: 0.286 eV

21
positions, forces
C 0.795 -2.214 2.702 -0.008 0.012 -0.003
C 0.340 -1.099 2.667 0.001 -0.010 -0.004
C -0.200 0.262 2.583 0.001 0.012 -0.034
O 0.748 1.204 2.117 -0.014 -0.025 0.051
Si 1.542 1.029 0.684 -0.006 0.117 -0.023
C 0.371 0.526 -0.667 0.544 -1.422 0.125
C 0.358 -0.862 -1.065 -4.201 4.655 -2.861
C -0.591 -1.191 -2.091 1.237 -0.420 1.107
C -1.438 -0.251 -2.667 0.211 0.054 0.229
C -1.389 1.076 -2.251 0.023 0.008 0.016
C -0.492 1.459 -1.260 0.006 -0.355 -0.094
H 1.193 -3.198 2.739 0.007 0.002 0.008
H -0.521 0.589 3.570 0.000 0.002 0.013
H -1.075 0.254 1.927 0.008 -0.003 0.006
H 2.603 0.008 0.778 0.003 -0.008 0.002
H 2.115 2.360 0.426 0.019 -0.002 0.019
H 0.959 -1.543 -0.655 2.245 -2.531 1.530
H -0.627 -2.222 -2.414 -0.119 -0.035 -0.126
H -2.134 -0.550 -3.438 0.026 -0.039 0.012
H -2.044 1.809 -2.701 -0.013 0.011 -0.004
H -0.458 2.496 -0.950 0.031 -0.023 0.031

CP(C)/C=C\C=C/CCO

Energy above the relaxed shape: 2.127 eV

25
positions, forces
C -2.101 -2.129 2.033 0.602 4.705 3.317
P -2.262 -0.544 1.011 1.089 -0.647 0.782
C -3.758 -1.034 0.147 6.231 1.210 -7.875
C -0.943 -0.912 -0.249 -3.654 -2.480 1.163
C 0.035 -0.162 -0.598 2.102 2.771 -0.391
C 0.245 1.156 -0.096 0.884 3.536 1.360
C 1.250 2.046 -0.407 -0.567 -2.354 -1.420
C 2.276 1.651 -1.465 2.888 5.629 3.085
C 3.615 1.260 -0.740 -4.665 -0.407 3.147
O 3.404 -0.011 -0.048 -0.005 1.161 -0.213
H -2.888 -2.061 2.835 0.452 -0.569 -1.079
H -1.153 -2.031 2.615 -0.530 -0.036 -0.432
H -2.020 -2.963 1.491 -0.331 -3.307 -2.050
H -3.919 -0.270 -0.722 -0.024 -1.127 1.648
H -4.506 -1.093 0.699 -6.649 -0.295 4.983
H -3.614 -1.982 -0.398 -0.050 0.103 0.328
H -1.019 -1.863 -0.749 -0.140 -0.481 -0.027
H 0.754 -0.456 -1.304 0.705 -0.767 -0.900
H -0.436 1.601 0.632 -0.219 -0.720 -0.066
H 1.356 3.053 0.030 -0.284 -0.802 -0.145
H 2.531 2.668 -1.987 -0.423 -1.891 0.340
H 2.112 0.919 -2.134 -1.286 -2.322 -2.163
H 4.320 1.107 -1.390 3.846 -1.119 -3.738
H 3.986 2.016 -0.066 -0.260 0.377 0.464
H 2.634 0.146 0.519 0.288 -0.165 -0.116